Computed reaction thermochemistry (isolated molecules, 298.15 K, from a machine-learned potential, ±3 kJ/mol):

reaction	reaction enthalpy (kJ/mol)
O=[N+]([O-])c1cc(Cl)nc(C(F)(F)F)n1 + hydrogen chloride, Cl ⇌ O=[N+]([O-])c1ccnc(C(F)(F)F)n1 + chlorine, ClCl	120
Nc1ccnc(C(F)(F)F)n1 + 2 water, O ⇌ O=[N+]([O-])c1ccnc(C(F)(F)F)n1 + 3 hydrogen, [H][H]	526
O=[N+]([O-])c1ccnc(Cl)n1 + hydrogen chloride, Cl ⇌ O=[N+]([O-])c1ccncn1 + chlorine, ClCl	118
O=[N+]([O-])c1ccnc([N+](=O)[O-])n1 + water, O ⇌ O=[N+]([O-])c1ccncn1 + nitric acid, O[N+](=O)[O-]	87
O=[N+]([O-])c1cc(-c2ccccc2)nc([N+](=O)[O-])n1 + water, O ⇌ O=[N+]([O-])c1nccc(-c2ccccc2)n1 + nitric acid, O[N+](=O)[O-]	101
O=[N+]([O-])c1nccc(-c2ccccc2[N+](=O)[O-])n1 + water, O ⇌ O=[N+]([O-])c1nccc(-c2ccccc2)n1 + nitric acid, O[N+](=O)[O-]	103
O=[N+]([O-])c1ncc(Cl)cn1 + hydrogen chloride, Cl ⇌ O=[N+]([O-])c1ncccn1 + chlorine, ClCl	110
O=[N+]([O-])c1nccc(Cl)n1 + hydrogen chloride, Cl ⇌ O=[N+]([O-])c1ncccn1 + chlorine, ClCl	122
OB(O)c1ncncc1Cl + hydrogen chloride, Cl ⇌ OB(O)c1ccncn1 + chlorine, ClCl	107
O=[N+]([O-])c1cc(B(O)O)ncn1 + water, O ⇌ OB(O)c1ccncn1 + nitric acid, O[N+](=O)[O-]	110
OB(O)c1nc(Cl)cc(-c2ccc(Cl)cc2)n1 + hydrogen chloride, Cl ⇌ OB(O)c1nccc(-c2ccc(Cl)cc2)n1 + chlorine, ClCl	128
OB(O)c1ncc(Cl)c(-c2ccc(Cl)cc2)n1 + hydrogen chloride, Cl ⇌ OB(O)c1nccc(-c2ccc(Cl)cc2)n1 + chlorine, ClCl	106
OB(O)c1nccc(C(Cl)c2ccccc2)n1 + hydrogen chloride, Cl ⇌ OB(O)c1nccc(Cc2ccccc2)n1 + chlorine, ClCl	111
O=[N+]([O-])c1cccc(Cc2ccnc(B(O)O)n2)c1 + water, O ⇌ OB(O)c1nccc(Cc2ccccc2)n1 + nitric acid, O[N+](=O)[O-]	125
OB(O)c1ncc(Cl)cn1 + hydrogen chloride, Cl ⇌ OB(O)c1ncccn1 + chlorine, ClCl	114
O=[N+]([O-])c1ccnc(B(O)O)n1 + water, O ⇌ OB(O)c1ncccn1 + nitric acid, O[N+](=O)[O-]	109
OCCc1nccc(Cl)n1 + hydrogen chloride, Cl ⇌ OCCc1ncccn1 + chlorine, ClCl	129
ethanol, CCO + Cc1ncccn1 ⇌ OCCc1ncccn1 + methane, C	-20
O=[N+]([O-])c1cc(CO)nc(S)n1 + water, O ⇌ OCc1ccnc(S)n1 + nitric acid, O[N+](=O)[O-]	108
O=[N+]([O-])c1cnc(S)nc1CO + water, O ⇌ OCc1ccnc(S)n1 + nitric acid, O[N+](=O)[O-]	104
O=[N+]([O-])c1cc(C(F)(F)F)nc(CO)n1 + water, O ⇌ OCc1nccc(C(F)(F)F)n1 + nitric acid, O[N+](=O)[O-]	98
O=Cc1ncccn1 + hydrogen, [H][H] ⇌ OCc1ncccn1	-95
OCc1nccc(Cl)n1 + hydrogen chloride, Cl ⇌ OCc1ncccn1 + chlorine, ClCl	128